## Calculated tautomers (gas phase, 298.15 K, ±1.4 to 3 kJ/mol)

tautomer A: tautomer B | ΔH (A to B) (kJ/mol) | ΔG (A to B) (kJ/mol) | B at equilibrium (%)
- [C-]#[N+]CCC(C)=O: [C-]#[N+]CCC(=C)O | 48.2 | 52.4 | <1
- [C-]#[N+]CCC(C)=O: [C-]#[N+]CC=C(C)O | 47.6 | 51.0 | <1
- CC(=O)NC(Br)CO: CC(O)=NC(Br)CO | 52.1 | 55.1 | <1
- CC(=O)NC(Br)CO: C=C(O)NC(Br)CO | 93.4 | 97.5 | <1
- CC(=O)CCC(=O)Cl: CC(O)=CC=C(O)Cl | 108.4 | 111.6 | <1
- CC(=O)CCC(=O)Cl: C=C(O)CCC(=O)Cl | 52.5 | 53.3 | <1
- CC(=O)CCC(=O)Cl: CC(O)=CCC(=O)Cl | 45.6 | 48.9 | <1
- CC(=O)CCC(=O)Cl: C=C(O)CC=C(O)Cl | 133.7 | 136.1 | <1
- CC(=O)CC(C)CS(C)(=O)=O: CC(O)=CC(C)CS(C)(=O)=O | 45.2 | 43.5 | <1
- CC(=O)CC(C)CS(C)(=O)=O: C=C(O)CC(C)CS(C)(=O)=O | 52.1 | 54.6 | <1
- CC(=O)CC(=O)Nc1cccc(C#N)c1: C=C(O)CC(O)=Nc1cccc(C#N)c1 | 99.7 | 104.0 | <1
- CC(=O)CC(=O)Nc1cccc(C#N)c1: C=C(O)CC(=O)Nc1cccc(C#N)c1 | 51.4 | 55.3 | <1
- CC(=O)CC(=O)Nc1cccc(C#N)c1: CC(=O)CC(O)=Nc1cccc(C#N)c1 | 51.0 | 52.3 | <1
- CC(=O)CC(=O)Nc1cccc(C#N)c1: C=C(O)C=C(O)Nc1cccc(C#N)c1 | 122.7 | 124.8 | <1
- CC(=O)C=CCCN: C=C(O)CC=CCN | 58.5 | 59.3 | <1
- CC(=O)C=CCCN: CC(=O)CC=CCN | 9.2 | 7.4 | 5
- CC(=O)C=CCCN: C=C(O)C=CCCN | 42.0 | 44.6 | <1
- CC(=O)C=CCCN: CC(O)=CC=CCN | 33.4 | 34.4 | <1
- NC(=O)c1cocc1CO: N=C(O)c1cocc1CO | 53.8 | 55.3 | <1
- CC(=O)N1CCCC1: C=C(O)N1CCCC1 | 102.4 | 103.9 | <1
- C#CCC(O)C(=O)CC=C: C#CCC(=O)C(O)CC=C | -0.9 | -0.4 | 54
- C#CCC(O)C(=O)CC=C: C#CCC(O)C(=O)C=CC | -18.1 | -19.1 | >99
- C#CCC(O)C(=O)CC=C: C#CC=C(O)C(O)C=CC | 20.4 | 19.1 | <1
- C#CCC(O)C(=O)CC=C: C#CCC(=O)C(=O)CCC | -41.9 | -46.2 | >99
- N#Cc1ccc(CC(=NO)c2ccncc2)cc1: N#Cc1ccc(CC(N=O)c2ccncc2)cc1 | 76.7 | 73.5 | <1
- N#Cc1ccc(CC(=NO)c2ccncc2)cc1: N#Cc1ccc(CC(N=O)=C2C=CNC=C2)cc1 | 90.2 | 89.9 | <1
- COC(=O)C1CCCC(C(=O)O)O1: COC(=O)C1CCCC(=C(O)O)O1 | 96.0 | 97.4 | <1
- COC(=O)C1CCCC(C(=O)O)O1: COC(O)=C1CCCC(=C(O)O)O1 | 213.5 | 209.8 | <1
- COC(=O)C1CCCC(C(=O)O)O1: COC(O)=C1CCCC(C(=O)O)O1 | 118.1 | 115.7 | <1
- NC1CSC(C(=O)O)C1: NC1CSC(=C(O)O)C1 | 94.5 | 93.1 | <1